**Computed deprotonation enthalpies (isolated molecules, 298.15 K, from a machine-learned potential, ±2 kJ/mol)**

CC(C)CNC(=O)C(N)C#N

ion formed: atom; deprotonation enthalpy (kJ/mol)
CC(C)C[N-]C(=O)C(N)C#N: N; 1439.0
CC(C)CNC(=O)[C-](N)C#N: C; 1441.8
CC(C)CNC(=O)C([NH-])C#N: N; 1513.3

COC(=O)C1CCC(O)C1

COC(=O)[C-]1CCC(O)C1: C; 1539.5
COC(=O)C1CCC([O-])C1: O; 1552.8

C=CC(OC(=O)CC=O)c1ccc(N)cc1

C=CC(OC(=O)[CH-]C=O)c1ccc(N)cc1: C; 1408.8
C=CC(OC(=O)CC=O)c1ccc([NH-])cc1: N; 1494.5